# Conformers, computed (gas phase, atoms numbered as in the SMILES, hydrogens last, from a machine-learned potential, ±0.004 eV)

## CS(=O)(=O)[C@@H]1CCCC[C@@H]1[N+](=O)[O-]

conformer: shape, ΔE (eV)
1: C1-S2-C5-C6 38°; C9-C10-N11-O12 71°; S2 on C5 equatorial; N11 on C10 axial, 0.000
2: C1-S2-C5-C6 178°; C9-C10-N11-O12 124°; S2 on C5 equatorial; N11 on C10 axial, 0.092
3: C1-S2-C5-C6 -62°; C9-C10-N11-O12 108°; S2 on C5 equatorial; N11 on C10 axial, 0.144
4: C1-S2-C5-C6 84°; C9-C10-N11-O12 -27°; S2 on C5 axial; N11 on C10 equatorial, 0.209
5: C1-S2-C5-C6 65°; C9-C10-N11-O12 93°, 0.259

## CS(=O)(=O)[C@@H]1CCCC[C@H]1[N+](=O)[O-]

1: C1-S2-C5-C6 -170°; C9-C10-N11-O12 -104°; S2 on C5 equatorial; N11 on C10 equatorial, 0.000
2: C1-S2-C5-C6 -71°; C9-C10-N11-O12 -48°; S2 on C5 axial; N11 on C10 axial, 0.071
3: C1-S2-C5-C6 -83°; C9-C10-N11-O12 83°; S2 on C5 equatorial; N11 on C10 equatorial, 0.096
4: C1-S2-C5-C6 75°; C9-C10-N11-O12 -120°; S2 on C5 equatorial; N11 on C10 equatorial, 0.116
5: C1-S2-C5-C6 -177°; C9-C10-N11-O12 88°, 0.195

## CS[C@@H]1CCCC[C@H]1Br

1: C1-S2-C3-C4 -159°; S2 on C3 axial; Br9 on C8 axial, 0.000
2: C1-S2-C3-C4 -76°; S2 on C3 axial; Br9 on C8 axial, 0.034
3: C1-S2-C3-C4 76°; S2 on C3 equatorial; Br9 on C8 equatorial, 0.068
4: C1-S2-C3-C4 -62°; S2 on C3 equatorial; Br9 on C8 equatorial, 0.079
5: C1-S2-C3-C4 38°; S2 on C3 axial; Br9 on C8 axial, 0.179

## CS[C@@H]1CCCC[C@H]1C

1: C1-S2-C3-C4 -65°; S2 on C3 equatorial; C9 on C8 equatorial, 0.000
2: C1-S2-C3-C4 71°; S2 on C3 equatorial; C9 on C8 equatorial, 0.000
3: C1-S2-C3-C4 -161°; S2 on C3 axial; C9 on C8 axial, 0.067
4: C1-S2-C3-C4 -72°; S2 on C3 axial; C9 on C8 axial, 0.069
5: C1-S2-C3-C4 -75°, 0.222

## CS[C@@H]1CCCC[C@@H]1C(=O)O

1: C1-S2-C3-C4 -80°; C7-C8-C9-O10 0°; C8-C9-O11-H25 179°; S2 on C3 axial; C9 on C8 equatorial, 0.000
2: C1-S2-C3-C4 -122°; C7-C8-C9-O10 -164°; C8-C9-O11-H25 178°; S2 on C3 axial; C9 on C8 equatorial, 0.004
3: C1-S2-C3-C4 -173°; C7-C8-C9-O10 -57°; C8-C9-O11-H25 179°; S2 on C3 equatorial; C9 on C8 axial, 0.009
4: C1-S2-C3-C4 -176°; C7-C8-C9-O10 116°; C8-C9-O11-H25 -179°; S2 on C3 equatorial; C9 on C8 axial, 0.047
5: C1-S2-C3-C4 32°; C7-C8-C9-O10 -89°; C8-C9-O11-H25 -177°; S2 on C3 equatorial; C9 on C8 axial, 0.056

## CS[C@@H]1CCCC[C@H]1C(=O)O

1: C1-S2-C3-C4 70°; C7-C8-C9-O10 59°; C8-C9-O11-H25 -179°; S2 on C3 equatorial; C9 on C8 equatorial, 0.000
2: C1-S2-C3-C4 73°; C7-C8-C9-O10 -115°; C8-C9-O11-H25 178°; S2 on C3 equatorial; C9 on C8 equatorial, 0.001
3: C1-S2-C3-C4 -88°; C7-C8-C9-O10 74°; C8-C9-O11-H25 178°; S2 on C3 equatorial; C9 on C8 equatorial, 0.009
4: C1-S2-C3-C4 -73°; C7-C8-C9-O10 131°; C8-C9-O11-H25 -178°; S2 on C3 axial; C9 on C8 axial, 0.045
5: C1-S2-C3-C4 -161°; C7-C8-C9-O10 128°; C8-C9-O11-H25 -178°; S2 on C3 axial; C9 on C8 axial, 0.046